Geometry, calculated (gas phase, Å, at the energy minimum)

37
C13H18BrFNOPS
H 2.4058 0.1266 1.6784
C 1.0818 -4.2779 1.4186
C 0.9753 -1.9261 2.8733
H 1.9945 2.1013 -1.1910
C 1.1301 -0.2809 -0.0727
Br 0.7189 -2.8275 -1.6229
H -3.2248 4.4235 -2.1621
H 0.6682 -0.8883 2.9808
H -3.2132 2.2518 -3.3462
H 0.5837 -2.4895 3.7213
C -2.3064 1.1928 -1.7148
C -1.7930 1.2721 -0.4242
H 2.0637 -2.0032 2.8760
H 0.8271 -4.8719 0.5445
H 0.2500 -0.0947 -2.0168
C -2.8249 2.3236 -2.3403
H -2.3218 4.5778 0.1370
H 0.3617 2.1401 -1.1910
O 0.1091 0.2576 0.7326
P 0.2305 -2.6564 1.3640
C 2.4911 -0.0721 0.6133
H 2.1653 -4.1627 1.4841
H -1.8158 -0.1787 1.1503
H 1.9941 -0.1481 -2.0267
F 3.3007 0.8946 0.0738
S 3.0405 -1.7614 0.2395
H -2.2931 0.2449 -2.2380
H -1.4024 2.5653 1.2421
N 1.1696 1.7194 -1.6281
H -1.2812 -0.8118 -0.3992
C -1.2330 0.0564 0.2596
C -2.8290 3.5433 -1.6764
C 1.1369 0.2783 -1.5065
H 0.7298 -4.8027 2.3070
C 1.2358 -1.8460 0.0030
C -2.3183 3.6303 -0.3829
C -1.8074 2.4999 0.2407
SMILES: CP(C)[C@]1(Br)S[C@@H](F)[C@]1(CN)OCc1ccccc1

37
C13H18BrFNOPS
H 1.5070 0.5259 0.5979
C -0.1923 1.6650 2.2096
C -0.3113 -0.4698 3.3096
C 2.3564 0.7337 -3.7672
C -1.0554 -0.4480 -0.5504
C 1.2168 -0.8083 -1.7083
H -0.8075 0.5828 -0.2687
C 0.2201 0.3390 2.3033
C -1.2505 0.0392 4.1977
H 3.3816 0.5105 -3.4882
H -1.6593 -0.5951 4.9716
F 0.6997 -3.6537 -0.6787
H -1.4428 3.2105 3.0194
H -0.0991 2.0673 -3.8520
H -0.5918 0.3681 -3.7299
P 1.3146 0.9698 -2.2738
H 0.0065 -1.5019 3.3821
C -0.2753 1.2426 -3.1603
Br 3.0760 -1.2343 -1.2017
C -0.0630 -2.6479 -1.1943
H 0.2196 2.2966 1.4318
S 0.5386 -2.0884 -2.8181
H 2.1378 -0.5133 1.8713
H -1.7198 -1.0332 1.2846
O 0.7720 -1.4249 0.7100
C 1.2309 -0.2244 1.3412
H -1.4652 -0.4275 -1.5585
H -2.9149 -0.6195 0.2600
H -1.0656 1.5442 -2.4786
H -2.3918 1.7623 4.7863
H 1.9724 -0.0636 -4.4066
C -1.6618 1.3661 4.0947
N -2.0240 -1.0922 0.3215
H -1.1042 -2.9532 -1.1677
H 2.3410 1.6686 -4.3271
C -1.1287 2.1796 3.1024
C 0.2332 -1.2728 -0.5648
SMILES: CP(C)[C@]1(Br)S[C@@H](F)[C@@]1(CN)OCc1ccccc1

34
C14H18ClN
N -1.6362 -1.2067 0.1677
H 2.0522 0.2643 -2.2847
H -3.0992 -2.5520 0.7898
H 1.1896 2.5018 0.7839
C -1.4610 0.2295 -0.0881
H -2.2988 0.5699 -0.7290
Cl 5.0926 -1.8002 0.8594
C -0.0540 2.0959 -0.9352
C -0.1862 0.5655 -0.8774
H 0.0540 3.7782 0.4105
H 0.4756 -0.5610 1.6044
H -0.3505 -1.9406 -1.3277
H 4.2318 -0.6790 -1.6055
C 1.2920 -0.5648 0.9002
H -3.7448 -1.1676 -0.1155
C 0.1659 2.6933 0.4467
H -2.1826 0.6600 1.9744
C -2.9909 -1.4820 0.6241
C 3.5669 -1.1300 0.3819
H -2.0259 -1.6812 -1.8744
C -0.7943 2.1125 1.4378
C 3.4087 -0.6405 -0.9074
C 1.1029 -0.0608 -0.3862
C 2.1791 -0.1120 -1.2765
H -0.3327 0.2221 -1.9040
C -1.5148 1.0147 1.2018
C 2.5183 -1.0975 1.2877
H 0.7643 2.3670 -1.6029
H -0.9734 2.5037 -1.3632
H -0.8864 2.6033 2.3993
C -1.3937 -1.9986 -1.0288
H -3.2038 -0.9780 1.5620
H 2.6570 -1.4896 2.2845
H -1.6217 -3.0398 -0.8097
SMILES: CN(C)[C@H]1C=CCC[C@H]1c1ccc(Cl)cc1

36
C14H15N5OS
H -2.2196 -3.2255 -1.6638
H 1.4573 -3.5410 -1.6742
H 2.8890 4.2814 3.1743
C 2.2116 1.7754 1.2355
H 1.1958 -2.7170 0.5895
C -0.2724 -2.2285 -2.0005
H -0.4744 -3.2817 0.6822
C 0.2563 0.8895 -1.3190
N -1.9080 1.2581 -2.4571
N -1.7638 1.8360 -0.2433
C 2.3282 3.4466 2.7746
H 1.5902 -0.4700 -0.3725
H -0.5539 1.7122 3.1603
C -1.1681 1.3270 -1.3695
C 1.0947 3.1017 3.3217
C 0.2467 0.1751 1.1357
N -1.7125 -1.3506 -0.6653
C 0.5204 -0.2400 -0.3059
C -1.8081 -2.2312 -1.8551
H 2.6968 1.2652 0.4123
C 0.9722 1.3474 1.7063
C -0.2525 -1.5035 -0.6144
N 2.8930 2.8004 1.7534
H 0.5412 0.5490 -2.3124
N -3.0028 2.1326 -0.4515
H 0.6913 3.6679 4.1481
H 0.1327 -1.8040 -2.9152
H 0.8737 1.7540 -1.0733
H -2.3604 -1.7654 -2.6708
S -3.3746 1.7872 -2.0281
C 0.2646 -2.8166 0.0331
O -0.5369 -0.4477 1.8226
C 0.4146 -3.4525 -1.3745
C 0.4072 2.0295 2.7821
H -0.0782 -4.4097 -1.5386
H -2.1914 -1.6512 0.1735
SMILES: O=C(c1cccnc1)[C@H](Cc1nnsn1)[C@]12CC[C@H]1CN2

36
C14H15N5OS
C -2.6174 -0.2833 0.4592
H 1.6573 -0.3513 1.5876
N -3.9137 -0.2424 0.7833
O 0.3441 1.7978 0.2052
C 1.0013 -1.1036 1.1527
H 4.2532 -1.1699 -0.9624
H 3.0781 0.9366 -0.2146
C -3.6347 2.0843 1.3218
C 2.7272 0.4679 -1.1277
C 1.4158 -0.3775 -1.2204
C -0.0281 -1.4933 2.1553
H 1.9157 2.3394 -1.9118
C -0.3113 0.7727 0.1872
N 2.2080 -1.5933 -1.4746
H 1.5890 -1.9757 0.8706
C -2.2959 2.0280 0.9843
C -4.3991 0.9251 1.2046
H 0.0495 0.9213 -2.4487
C -1.7623 0.8165 0.5395
N -0.3175 -0.7700 3.2209
H 1.9323 -2.1070 -2.3024
C 3.4593 -0.7995 -1.6093
H -2.2596 -1.2481 0.1263
H 1.0555 -0.1842 -3.3958
H -5.4503 0.9345 1.4625
C 2.2309 1.3642 -2.2723
H 2.9146 1.4875 -3.1108
C 1.0168 0.4232 -2.4917
H -4.0877 3.0005 1.6719
S -1.5354 -1.5317 3.9640
N -1.6594 -2.7860 2.8933
C 0.3665 -0.5481 -0.1369
H -0.3609 -1.2788 -0.4988
H -1.6479 2.8897 1.0556
N -0.7766 -2.6289 1.9614
H 3.8426 -0.7167 -2.6290
SMILES: O=C(c1cccnc1)[C@H](Cc1nnsn1)[C@@]12CC[C@@H]1CN2

25
C6H14O3SSi
H -2.2113 0.9598 1.5970
O -1.1485 1.5777 -0.1399
H 0.6656 -0.5571 -2.1834
H 1.6057 -1.4508 1.9073
H 2.3650 -0.0538 -2.1880
H -3.9220 -1.3713 -1.2242
H 2.6517 2.3232 0.2446
O -1.1347 -1.4133 -0.8027
H 2.8076 1.3803 1.7284
C -0.1441 1.0208 0.7693
Si 1.4113 0.1762 0.0574
H 0.9133 -2.2125 0.4705
C -3.5442 -0.4626 -0.7615
O -2.4902 -1.7431 1.2571
H 3.7499 0.9469 0.3059
C 2.7780 1.3138 0.6394
H 1.0838 1.1588 -2.1737
S -2.1039 -0.9350 0.1385
C 1.6609 -1.5032 0.8188
C -1.5583 0.6181 0.7995
H -3.2542 0.2626 -1.5168
H 2.6500 -1.8847 0.5585
H 0.0751 1.7285 1.5691
C 1.3709 0.1753 -1.7996
H -4.2775 -0.0543 -0.0716
SMILES: C[Si](C)(C)[C@H]1O[C@H]1S(C)(=O)=O